## Enthalpies of isomers, calculated (isolated molecules, 298.15 K)

### C11H14BNO3 (±0.011 eV)

| isomer | enthalpy above the lowest of these (eV) |
| --- | --- |
| Nc1ccc([C@@H]2CC[C@H](B(O)O)C2=O)cc1 | 0.000 |
| Nc1ccc([C@@H]2CC[C@@H](B(O)O)C2=O)cc1 | 0.006 |

### C4H7N3O3 (±0.009 eV)

| isomer | enthalpy above the lowest of these (eV) |
| --- | --- |
| NC(=O)C/N=C/C[N+](=O)[O-] | 0.000 |
| NC(=O)C/N=C\C[N+](=O)[O-] | 0.108 |

### C11H13ClN2O3 (±0.03 eV)

| isomer | enthalpy above the lowest of these (eV) |
| --- | --- |
| CC(=O)O[C@@H](N)C(=O)NCc1ccc(Cl)cc1 | 0.000 |
| CN(c1ccccc1[N+](=O)[O-])[C@@H]1CCO[C@H]1Cl | 4.469 |